Computed bond dissociation enthalpies (gas phase, 298.15 K, from a machine-learned potential, ±0.5 kcal/mol):

OC(O)Cc1cccs1

bond: radicals formed; bond dissociation enthalpy (kcal/mol)
C-O: hydroxyl radical, [OH] + O[CH]Cc1cccs1; 100.0
C-C: O[CH]O + [CH2]c1cccs1; 77.5
C-C: [CH2]C(O)O + [c]1cccs1; 110.1
O-H: [O]C(O)Cc1cccs1 + hydrogen atom, [H]; 107.2
C-H: O[C](O)Cc1cccs1 + hydrogen atom, [H]; 95.6
C-H: OC(O)[CH]c1cccs1 + hydrogen atom, [H]; 87.6
C-H: OC(O)Cc1[c]ccs1 + hydrogen atom, [H]; 115.4
C-H: OC(O)Cc1c[c]cs1 + hydrogen atom, [H]; 115.5
C-H: OC(O)Cc1cc[c]s1 + hydrogen atom, [H]; 117.5

C#CC(O)(CSC)OC

C-C: [C]#C + CO[C](O)CSC; 118.2
C-O: C#C[C](CSC)OC + hydroxyl radical, [OH]; 86.9
C-C: C#C[C](O)OC + [CH2]SC; 73.5
C-S: C#CC([CH2])(O)OC + C[S]; 77.2
C-S: C#CC(O)(C[S])OC + methyl radical, [CH3]; 74.3
C-O: C#C[C](O)CSC + methoxy radical, C[O]; 77.1
C-O: C#CC([O])(O)CSC + methyl radical, [CH3]; 87.2
C-H: [C]#CC(O)(CSC)OC + hydrogen atom, [H]; 133.4
O-H: C#CC([O])(CSC)OC + hydrogen atom, [H]; 110.7
C-H: C#CC(O)([CH]SC)OC + hydrogen atom, [H]; 97.2
C-H: C#CC(O)(CS[CH2])OC + hydrogen atom, [H]; 95.3
C-H: C#CC(O)(CSC)O[CH2] + hydrogen atom, [H]; 98.1